# Conformers (calculated, gas phase, atoms numbered as in the SMILES, hydrogens last, ±0.4 kJ/mol)

## C=C[C@H](CC(=O)O)C[C@@H]([SiH3])C=C

conformer	shape	ΔE (kJ/mol)
1	C1-C2-C3-C4 -122°; C2-C3-C4-C5 169°; C3-C4-C5-O6 -13°; C4-C5-O7-H19 178°; C2-C3-C8-C9 -67°	0.0
2	C1-C2-C3-C4 -119°; C2-C3-C4-C5 58°; C3-C4-C5-O6 -120°; C4-C5-O7-H19 -179°; C2-C3-C8-C9 -63°	2.6
3	C1-C2-C3-C4 -116°; C2-C3-C4-C5 -62°; C3-C4-C5-O6 1°; C4-C5-O7-H19 -180°; C2-C3-C8-C9 -65°	3.5
4	C1-C2-C3-C4 -113°; C2-C3-C4-C5 68°; C3-C4-C5-O6 41°; C4-C5-O7-H19 -178°; C2-C3-C8-C9 -62°	4.7
5	C1-C2-C3-C4 12°; C2-C3-C4-C5 167°; C3-C4-C5-O6 -13°; C4-C5-O7-H19 178°; C2-C3-C8-C9 -59°	5.0

## C=C[C@H](Cc1ccccc1)C[C@H]([SiH3])C=C

conformer	shape	ΔE (kJ/mol)
1	C1-C2-C3-C4 -114°; C2-C3-C4-C5 66°; C3-C4-C5-C6 76°; C2-C3-C11-C12 -176°; C3-C11-C12-Si13 176°	0.0
2	C1-C2-C3-C4 -114°; C2-C3-C4-C5 62°; C3-C4-C5-C6 74°; C2-C3-C11-C12 -60°; C3-C11-C12-Si13 -66°	0.8
3	C1-C2-C3-C4 -114°; C2-C3-C4-C5 -61°; C3-C4-C5-C6 -90°; C2-C3-C11-C12 -171°; C3-C11-C12-Si13 -178°	1.0
4	C1-C2-C3-C4 -117°; C2-C3-C4-C5 179°; C3-C4-C5-C6 -74°; C2-C3-C11-C12 -148°; C3-C11-C12-Si13 -173°	1.2

## C=C[C@H](Cc1ccccc1)C[C@@H]([SiH3])C=C

conformer	shape	ΔE (kJ/mol)
1	C1-C2-C3-C4 -115°; C2-C3-C4-C5 -63°; C3-C4-C5-C6 87°; C2-C3-C11-C12 -66°; C3-C11-C12-Si13 169°	0.0
2	C1-C2-C3-C4 9°; C2-C3-C4-C5 171°; C3-C4-C5-C6 106°; C2-C3-C11-C12 -66°; C3-C11-C12-Si13 173°	0.5
3	C1-C2-C3-C4 120°; C2-C3-C4-C5 -67°; C3-C4-C5-C6 -91°; C2-C3-C11-C12 -172°; C3-C11-C12-Si13 63°	5.8
4	C1-C2-C3-C4 -1°; C2-C3-C4-C5 177°; C3-C4-C5-C6 -61°; C2-C3-C11-C12 77°; C3-C11-C12-Si13 175°	7.1
5	C1-C2-C3-C4 -117°; C2-C3-C4-C5 63°; C3-C4-C5-C6 -99°; C2-C3-C11-C12 -171°; C3-C11-C12-Si13 158°	7.3

## C=C[C@H]([SiH3])C[C@@H](C=C)OC(C)=O

conformer	shape	ΔE (kJ/mol)
1	C1-C2-C3-Si4 -111°; C2-C3-C5-C6 -60°; C3-C5-C6-C7 -180°; C5-C6-C7-C8 -126°; C5-C6-O9-C10 153°	0.0
2	C1-C2-C3-Si4 -106°; C2-C3-C5-C6 -174°; C3-C5-C6-C7 64°; C5-C6-C7-C8 -118°; C5-C6-O9-C10 84°	4.8
3	C1-C2-C3-Si4 111°; C2-C3-C5-C6 -174°; C3-C5-C6-C7 65°; C5-C6-C7-C8 116°; C5-C6-O9-C10 84°	8.1
4	C1-C2-C3-Si4 -111°; C2-C3-C5-C6 -61°; C3-C5-C6-C7 -178°; C5-C6-C7-C8 -120°; C5-C6-O9-C10 -64°	8.3

## C=C[C@H]([SiH3])C[C@H](C=C)OC(F)(F)F

conformer	shape	ΔE (kJ/mol)
1	C1-C2-C3-Si4 -106°; C2-C3-C5-C6 -57°; C3-C5-C6-C7 -62°; C5-C6-C7-C8 -116°; C5-C6-O9-C10 -114°	0.0
2	C1-C2-C3-Si4 110°; C2-C3-C5-C6 -172°; C3-C5-C6-C7 179°; C5-C6-C7-C8 113°; C5-C6-O9-C10 -162°	1.5
3	C1-C2-C3-Si4 113°; C2-C3-C5-C6 -173°; C3-C5-C6-C7 55°; C5-C6-C7-C8 -123°; C5-C6-O9-C10 -109°	2.8
4	C1-C2-C3-Si4 -107°; C2-C3-C5-C6 -65°; C3-C5-C6-C7 -75°; C5-C6-C7-C8 -5°; C5-C6-O9-C10 -107°	3.6
5	C1-C2-C3-Si4 -98°; C2-C3-C5-C6 -69°; C3-C5-C6-C7 -171°; C5-C6-C7-C8 115°; C5-C6-O9-C10 -146°	4.3

## C=C[C@H]([SiH3])C[C@@H](C=C)OC(F)(F)F

conformer	shape	ΔE (kJ/mol)
1	C1-C2-C3-Si4 -111°; C2-C3-C5-C6 -68°; C3-C5-C6-C7 173°; C5-C6-C7-C8 -116°; C5-C6-O9-C10 143°	0.0
2	C1-C2-C3-Si4 100°; C2-C3-C5-C6 -66°; C3-C5-C6-C7 176°; C5-C6-C7-C8 -6°; C5-C6-O9-C10 133°	5.3
3	C1-C2-C3-Si4 -105°; C2-C3-C5-C6 -176°; C3-C5-C6-C7 62°; C5-C6-C7-C8 -119°; C5-C6-O9-C10 112°	7.6
4	C1-C2-C3-Si4 -98°; C2-C3-C5-C6 -65°; C3-C5-C6-C7 -55°; C5-C6-C7-C8 120°; C5-C6-O9-C10 104°	8.9
5	C1-C2-C3-Si4 -100°; C2-C3-C5-C6 -59°; C3-C5-C6-C7 -46°; C5-C6-C7-C8 -105°; C5-C6-O9-C10 158°	10.3